Calculated forces (±0.009 eV/Å), one bond to hydrogen stretched or pressed. Atoms in the order of the SMILES, hydrogens last

molecule                     bond    relaxed length (Å)  length (Å)  force on H, away from its neighbour (eV/Å)  energy above the relaxed shape (eV)
CO/C(CCO)=N\CCC#N            C5–H17  1.093               1.421       -4.223                                      0.945
CC/C=C/[C@@H](O)CC           C1–H9   1.090               0.960       6.289                                       0.359
O=C[C@@H]1C[C@H]1[C@@H]1CO1  C7–H15  1.082               0.952       6.597                                       0.375
FC(F)c1cc(CCl)no1            C7–H14  1.085               0.954       6.565                                       0.376
C=C[C@@H](CC(C)=O)S/C=C/O    C6–H20  1.091               1.418       -4.512                                      1.001
CO/C(CC(C)C)=N/C[S@@](C)=O   C9–H25  1.089               1.002       3.704                                       0.148